Bond lengths and angles (calculated, gas phase, atoms numbered as in the SMILES, hydrogens last)

CC(=O)CCC(=S)OCF:

{"bond": "C1-C2", "length_angstrom": 1.506}
{"bond": "C2=O3", "length_angstrom": 1.211}
{"bond": "C2-C4", "length_angstrom": 1.514}
{"bond": "C4-C5", "length_angstrom": 1.525}
{"bond": "C5-C6", "length_angstrom": 1.497}
{"bond": "C6=S7", "length_angstrom": 1.622}
{"bond": "C6-O8", "length_angstrom": 1.355}
{"bond": "O8-C9", "length_angstrom": 1.400}
{"bond": "C9-F10", "length_angstrom": 1.364}

{"angle": "C1-C2-O3", "value_degrees": 122.3}
{"angle": "C1-C2-C4", "value_degrees": 116.1}
{"angle": "O3-C2-C4", "value_degrees": 121.7}
{"angle": "C2-C4-C5", "value_degrees": 112.2}
{"angle": "C4-C5-C6", "value_degrees": 109.9}
{"angle": "C5-C6-S7", "value_degrees": 125.2}
{"angle": "C5-C6-O8", "value_degrees": 109.0}
{"angle": "S7-C6-O8", "value_degrees": 125.8}
{"angle": "C6-O8-C9", "value_degrees": 118.8}
{"angle": "O8-C9-F10", "value_degrees": 109.3}

CC(=O)CCC(=S)OCOc1ccccc1:

{"bond": "C1-C2", "length_angstrom": 1.504}
{"bond": "C2=O3", "length_angstrom": 1.213}
{"bond": "C2-C4", "length_angstrom": 1.513}
{"bond": "C4-C5", "length_angstrom": 1.517}
{"bond": "C5-C6", "length_angstrom": 1.507}
{"bond": "C6=S7", "length_angstrom": 1.636}
{"bond": "C6-O8", "length_angstrom": 1.324}
{"bond": "O8-C9", "length_angstrom": 1.439}
{"bond": "C9-O10", "length_angstrom": 1.376}
{"bond": "O10-C11", "length_angstrom": 1.379}
{"bond": "C11:C12", "length_angstrom": 1.390}
{"bond": "C12:C13", "length_angstrom": 1.394}
{"bond": "C13:C14", "length_angstrom": 1.388}
{"bond": "C14:C15", "length_angstrom": 1.393}
{"bond": "C15:C16", "length_angstrom": 1.386}
{"bond": "C16:C11", "length_angstrom": 1.391}

{"angle": "C1-C2-O3", "value_degrees": 122.1}
{"angle": "C1-C2-C4", "value_degrees": 116.6}
{"angle": "O3-C2-C4", "value_degrees": 121.4}
{"angle": "C2-C4-C5", "value_degrees": 112.2}
{"angle": "C4-C5-C6", "value_degrees": 112.6}
{"angle": "C5-C6-S7", "value_degrees": 124.5}
{"angle": "C5-C6-O8", "value_degrees": 110.4}
{"angle": "S7-C6-O8", "value_degrees": 125.1}
{"angle": "C6-O8-C9", "value_degrees": 117.8}
{"angle": "O8-C9-O10", "value_degrees": 107.6}
{"angle": "C9-O10-C11", "value_degrees": 117.3}
{"angle": "O10-C11-C12", "value_degrees": 124.0}
{"angle": "O10-C11-C16", "value_degrees": 115.1}
{"angle": "C12-C11-C16", "value_degrees": 120.9}

CC(=O)CCC(=S)OCS:

{"bond": "C1-C2", "length_angstrom": 1.506}
{"bond": "C2=O3", "length_angstrom": 1.210}
{"bond": "C2-C4", "length_angstrom": 1.514}
{"bond": "C4-C5", "length_angstrom": 1.525}
{"bond": "C5-C6", "length_angstrom": 1.498}
{"bond": "C6=S7", "length_angstrom": 1.633}
{"bond": "C6-O8", "length_angstrom": 1.335}
{"bond": "O8-C9", "length_angstrom": 1.431}
{"bond": "C9-S10", "length_angstrom": 1.795}

{"angle": "C1-C2-O3", "value_degrees": 122.2}
{"angle": "C1-C2-C4", "value_degrees": 116.0}
{"angle": "O3-C2-C4", "value_degrees": 121.8}
{"angle": "C2-C4-C5", "value_degrees": 112.5}
{"angle": "C4-C5-C6", "value_degrees": 109.3}
{"angle": "C5-C6-S7", "value_degrees": 124.2}
{"angle": "C5-C6-O8", "value_degrees": 110.0}
{"angle": "S7-C6-O8", "value_degrees": 125.8}
{"angle": "C6-O8-C9", "value_degrees": 118.6}
{"angle": "O8-C9-S10", "value_degrees": 113.6}

CC(=O)CCOC(=S)CC1CC1:

{"bond": "C1-C2", "length_angstrom": 1.505}
{"bond": "C2=O3", "length_angstrom": 1.210}
{"bond": "C2-C4", "length_angstrom": 1.519}
{"bond": "C4-C5", "length_angstrom": 1.506}
{"bond": "C5-O6", "length_angstrom": 1.434}
{"bond": "O6-C7", "length_angstrom": 1.332}
{"bond": "C7=S8", "length_angstrom": 1.631}
{"bond": "C7-C9", "length_angstrom": 1.502}
{"bond": "C9-C10", "length_angstrom": 1.512}
{"bond": "C10-C11", "length_angstrom": 1.499}
{"bond": "C11-C12", "length_angstrom": 1.506}
{"bond": "C12-C10", "length_angstrom": 1.501}

{"angle": "C1-C2-O3", "value_degrees": 122.3}
{"angle": "C1-C2-C4", "value_degrees": 116.1}
{"angle": "O3-C2-C4", "value_degrees": 121.6}
{"angle": "C2-C4-C5", "value_degrees": 112.8}
{"angle": "C4-C5-O6", "value_degrees": 106.3}
{"angle": "C5-O6-C7", "value_degrees": 118.2}
{"angle": "O6-C7-S8", "value_degrees": 125.3}
{"angle": "O6-C7-C9", "value_degrees": 109.8}
{"angle": "S8-C7-C9", "value_degrees": 124.8}
{"angle": "C7-C9-C10", "value_degrees": 110.2}
{"angle": "C9-C10-C11", "value_degrees": 118.6}
{"angle": "C9-C10-C12", "value_degrees": 118.9}
{"angle": "C11-C10-C12", "value_degrees": 60.2}
{"angle": "C10-C11-C12", "value_degrees": 59.9}

CC(=O)CCOC(=S)Cc1ccc(Cl)cc1:

{"bond": "C1-C2", "length_angstrom": 1.503}
{"bond": "C2=O3", "length_angstrom": 1.211}
{"bond": "C2-C4", "length_angstrom": 1.520}
{"bond": "C4-C5", "length_angstrom": 1.511}
{"bond": "C5-O6", "length_angstrom": 1.439}
{"bond": "O6-C7", "length_angstrom": 1.328}
{"bond": "C7=S8", "length_angstrom": 1.632}
{"bond": "C7-C9", "length_angstrom": 1.508}
{"bond": "C9-C10", "length_angstrom": 1.511}
{"bond": "C10:C11", "length_angstrom": 1.394}
{"bond": "C11:C12", "length_angstrom": 1.390}
{"bond": "C12:C13", "length_angstrom": 1.389}
{"bond": "C13-Cl14", "length_angstrom": 1.732}
{"bond": "C13:C15", "length_angstrom": 1.388}
{"bond": "C15:C16", "length_angstrom": 1.389}
{"bond": "C16:C10", "length_angstrom": 1.394}

{"angle": "C1-C2-O3", "value_degrees": 122.6}
{"angle": "C1-C2-C4", "value_degrees": 116.0}
{"angle": "O3-C2-C4", "value_degrees": 121.4}
{"angle": "C2-C4-C5", "value_degrees": 112.5}
{"angle": "C4-C5-O6", "value_degrees": 109.3}
{"angle": "C5-O6-C7", "value_degrees": 119.6}
{"angle": "O6-C7-S8", "value_degrees": 126.8}
{"angle": "O6-C7-C9", "value_degrees": 108.9}
{"angle": "S8-C7-C9", "value_degrees": 124.2}
{"angle": "C7-C9-C10", "value_degrees": 108.3}
{"angle": "C9-C10-C11", "value_degrees": 120.2}
{"angle": "C9-C10-C16", "value_degrees": 120.7}
{"angle": "C11-C10-C16", "value_degrees": 119.0}
{"angle": "C10-C11-C12", "value_degrees": 120.9}

CC(=O)CCOC(C)=S:

{"bond": "C1-C2", "length_angstrom": 1.505}
{"bond": "C2=O3", "length_angstrom": 1.209}
{"bond": "C2-C4", "length_angstrom": 1.518}
{"bond": "C4-C5", "length_angstrom": 1.506}
{"bond": "C5-O6", "length_angstrom": 1.435}
{"bond": "O6-C7", "length_angstrom": 1.332}
{"bond": "C7-C8", "length_angstrom": 1.497}
{"bond": "C7=S9", "length_angstrom": 1.630}

{"angle": "C1-C2-O3", "value_degrees": 122.3}
{"angle": "C1-C2-C4", "value_degrees": 116.2}
{"angle": "O3-C2-C4", "value_degrees": 121.5}
{"angle": "C2-C4-C5", "value_degrees": 113.0}
{"angle": "C4-C5-O6", "value_degrees": 106.3}
{"angle": "C5-O6-C7", "value_degrees": 118.2}
{"angle": "O6-C7-C8", "value_degrees": 109.7}
{"angle": "O6-C7-S9", "value_degrees": 125.3}
{"angle": "C8-C7-S9", "value_degrees": 125.0}